# Electron affinities of radicals, computed (gas phase, 298.15 K, from a machine-learned potential, ±2 kJ/mol)

radical: anion | electron affinity (kJ/mol)
- CCC1CCN(C[NH])C1: CCC1CCN(C[NH-])C1 | 96.6